# Calculated conformers of FC(F)(F)ONC(=S)NCCl (isolated molecules, atoms numbered as in the SMILES, hydrogens last, from a machine-learned potential, ±0.4 kJ/mol)

| conformer | shape | relative energy (kJ/mol) |
| --- | --- | --- |
| 1 | F1-C2-O5-N6 59°; C2-O5-N6-C7 126°; O5-N6-C7-S8 155°; N6-C7-N9-C10 177°; C7-N9-C10-Cl11 -89° | 0.0 |
| 2 | F1-C2-O5-N6 -60°; C2-O5-N6-C7 -126°; O5-N6-C7-S8 -157°; N6-C7-N9-C10 176°; C7-N9-C10-Cl11 179° | 6.7 |
| 3 | F1-C2-O5-N6 -60°; C2-O5-N6-C7 -87°; O5-N6-C7-S8 158°; N6-C7-N9-C10 -177°; C7-N9-C10-Cl11 -176° | 17.7 |
| 4 | F1-C2-O5-N6 63°; C2-O5-N6-C7 120°; O5-N6-C7-S8 -9°; N6-C7-N9-C10 2°; C7-N9-C10-Cl11 -75° | 20.6 |
| 5 | F1-C2-O5-N6 63°; C2-O5-N6-C7 -153°; O5-N6-C7-S8 -134°; N6-C7-N9-C10 12°; C7-N9-C10-Cl11 -105° | 23.5 |